## Vibrations, calculated (gas phase, harmonic)

### CC(C)(C)c1ccc2ccc(C=O)nc2c1, C14H15NO

Harmonic vibrations (cm^-1): 41, 71, 90, 128, 161, 193, 215, 236, 260, 271, 294, 332, 333, 346, 367, 393, 422, 436, 475, 494, 515, 608, 616, 634, 677, 689, 771, 800, 802, 816, 846, 869, 920, 947, 956, 962, 963, 973, 986, 1002, 1021, 1049, 1053, 1111, 1136, 1172, 1214, 1246, 1249, 1257, 1280, 1308, 1332, 1364, 1383, 1401, 1406, 1417, 1432, 1463, 1480, 1488, 1491, 1496, 1510, 1513, 1526, 1546, 1607, 1638, 1670, 1759, 2982, 3030, 3030, 3035, 3106, 3107, 3112, 3113, 3116, 3117, 3175, 3182, 3195, 3217, 3219
Zero-point energy: 161.1 kcal/mol
Entropy at 298.15 K (vibrations below 60 cm^-1 counted as 60): 491.3 J/(mol K)
Rotational constants (GHz): 1.354, 0.268, 0.235

### CC(C)(C)c1ccc2ccc(Cl)cc2n1, C13H14ClN

Harmonic vibrations (cm^-1): 33, 78, 103, 131, 194, 228, 234, 263, 266, 280, 294, 332, 344, 372, 393, 410, 438, 480, 501, 511, 611, 628, 635, 682, 700, 789, 790, 820, 842, 859, 905, 944, 950, 958, 962, 965, 972, 994, 1047, 1050, 1092, 1135, 1156, 1168, 1219, 1245, 1252, 1268, 1297, 1336, 1369, 1400, 1404, 1410, 1430, 1445, 1478, 1483, 1488, 1490, 1506, 1511, 1523, 1540, 1600, 1645, 1661, 3030, 3032, 3041, 3107, 3110, 3112, 3114, 3119, 3134, 3178, 3182, 3206, 3216, 3219
Zero-point energy: 149.2 kcal/mol
Entropy at 298.15 K (vibrations below 60 cm^-1 counted as 60): 478.7 J/(mol K)
Rotational constants (GHz): 1.255, 0.273, 0.236

### CC(C)(C)c1ccc2ccc(S(C)(=O)=O)cc2n1, C14H17NO2S

Harmonic vibrations (cm^-1): 27, 30, 76, 81, 99, 170, 183, 194, 214, 229, 234, 265, 288, 293, 307, 315, 332, 344, 370, 392, 428, 443, 482, 498, 504, 512, 532, 621, 628, 634, 678, 702, 776, 788, 800, 825, 842, 867, 936, 947, 950, 958, 961, 965, 974, 981, 984, 999, 1047, 1050, 1091, 1138, 1158, 1169, 1187, 1222, 1245, 1253, 1270, 1300, 1335, 1351, 1370, 1380, 1400, 1406, 1415, 1430, 1445, 1459, 1462, 1478, 1483, 1488, 1490, 1506, 1511, 1523, 1541, 1600, 1647, 1662, 3031, 3032, 3042, 3059, 3108, 3110, 3112, 3114, 3120, 3133, 3165, 3176, 3180, 3182, 3206, 3211, 3212
Zero-point energy: 179.2 kcal/mol
Entropy at 298.15 K (vibrations below 60 cm^-1 counted as 60): 547.9 J/(mol K)
Rotational constants (GHz): 0.915, 0.184, 0.165

### CC(C)(C)c1ccc2ccc(S)cc2n1, C13H15NS

Harmonic vibrations (cm^-1): 31, 71, 104, 130, 172, 195, 232, 242, 260, 272, 296, 317, 330, 338, 371, 391, 403, 440, 476, 496, 513, 609, 627, 636, 679, 703, 791, 792, 816, 842, 856, 890, 921, 950, 955, 960, 964, 965, 972, 991, 1051, 1053, 1100, 1146, 1166, 1169, 1228, 1246, 1260, 1273, 1304, 1335, 1354, 1392, 1397, 1416, 1426, 1445, 1478, 1483, 1497, 1498, 1506, 1513, 1529, 1542, 1592, 1640, 1660, 2716, 3028, 3029, 3033, 3100, 3102, 3106, 3110, 3130, 3134, 3175, 3177, 3193, 3194, 3226
Zero-point energy: 154.6 kcal/mol
Entropy at 298.15 K (vibrations below 60 cm^-1 counted as 60): 488.8 J/(mol K)
Rotational constants (GHz): 1.242, 0.279, 0.239

### CC(C)(C)c1ccc2ccc([N+](=O)[O-])nc2c1, C13H14N2O2

Harmonic vibrations (cm^-1): 23, 40, 80, 101, 123, 191, 222, 236, 260, 263, 273, 331, 333, 344, 360, 390, 393, 436, 470, 491, 505, 553, 581, 615, 628, 675, 683, 752, 795, 800, 823, 826, 857, 871, 922, 948, 956, 963, 963, 969, 987, 999, 1049, 1053, 1106, 1131, 1171, 1180, 1218, 1246, 1254, 1281, 1297, 1326, 1369, 1386, 1401, 1407, 1415, 1432, 1471, 1476, 1488, 1491, 1496, 1510, 1514, 1526, 1538, 1603, 1626, 1647, 1671, 3031, 3032, 3036, 3108, 3108, 3113, 3115, 3116, 3118, 3178, 3191, 3197, 3222, 3253
Zero-point energy: 156.7 kcal/mol
Entropy at 298.15 K (vibrations below 60 cm^-1 counted as 60): 505.0 J/(mol K)
Rotational constants (GHz): 1.125, 0.240, 0.207

### CC(C)(C)c1ccc2cccnc2c1, C13H15N

Harmonic vibrations (cm^-1): 49, 78, 174, 182, 194, 238, 269, 274, 327, 332, 342, 389, 391, 423, 472, 485, 514, 536, 562, 618, 665, 690, 782, 787, 802, 829, 850, 917, 919, 947, 956, 962, 963, 967, 982, 997, 1048, 1050, 1053, 1112, 1143, 1170, 1210, 1246, 1250, 1258, 1280, 1312, 1356, 1381, 1400, 1404, 1422, 1431, 1471, 1483, 1488, 1491, 1496, 1509, 1513, 1526, 1541, 1610, 1643, 1672, 3029, 3030, 3034, 3105, 3106, 3112, 3112, 3115, 3116, 3161, 3171, 3178, 3193, 3207, 3217
Zero-point energy: 155.4 kcal/mol
Entropy at 298.15 K (vibrations below 60 cm^-1 counted as 60): 447.7 J/(mol K)
Rotational constants (GHz): 1.728, 0.416, 0.361